Isomers of C5H12N2S (computed, gas phase, 298.15 K, ±0.18 kcal/mol)

isomer: relative enthalpy (kcal/mol)
- N[C@H]1CCC[C@@H](S)N1: 0.0
- N[C@H]1CCC[C@H](S)N1: 2.4